**Conformers of COC(=O)[C@H]1CCN(C(C)=O)C(=O)C1 (calculated, isolated molecules, atoms numbered as in the SMILES, hydrogens last, ±0.4 kJ/mol)**

| conformer | shape | energy above the lowest (kJ/mol) |
| --- | --- | --- |
| 1 | C1-O2-C3-O4 1°; O2-C3-C5-C6 78°; C7-N8-C9-C10 172° | 0.00 |
| 2 | C1-O2-C3-O4 -1°; O2-C3-C5-C6 169°; C7-N8-C9-C10 173° | 1.12 |
| 3 | C1-O2-C3-O4 1°; O2-C3-C5-C6 89°; C7-N8-C9-C10 -178° | 2.72 |
| 4 | C1-O2-C3-O4 0°; O2-C3-C5-C6 -59°; C7-N8-C9-C10 173° | 4.07 |
| 5 | C1-O2-C3-O4 0°; O2-C3-C5-C6 -168°; C7-N8-C9-C10 -173° | 4.16 |